**Geometry and vibrations of COc1ccc(NC(C)=O)cc1, C9H11NO2 (computed, isolated molecules, Å, at the energy minimum)**

Harmonic vibrations (cm^-1): 23, 39, 58, 98, 138, 176, 254, 268, 303, 357, 384, 424, 464, 513, 526, 536, 614, 636, 649, 722, 787, 819, 844, 861, 948, 972, 974, 1016, 1030, 1057, 1085, 1134, 1183, 1195, 1214, 1252, 1268, 1285, 1334, 1361, 1403, 1440, 1479, 1480, 1498, 1506, 1518, 1551, 1570, 1645, 1670, 1757, 3020, 3052, 3088, 3126, 3156, 3166, 3169, 3208, 3218, 3255, 3638
Zero-point energy: 493.0 kJ/mol
Entropy at 298.15 K (vibrations below 60 cm^-1 counted as 60): 451.0 J/(mol K)
Rotational constants (GHz): 3.020, 0.425, 0.374

23
COc1ccc(NC(C)=O)cc1
C 2.2742 -1.4979 3.3397
O 2.3314 -1.8210 1.9650
C 1.4681 -1.1585 1.1464
C 0.5524 -0.2030 1.5672
C -0.2916 0.4263 0.6497
C -0.2203 0.0978 -0.6984
N -1.0245 0.6897 -1.6927
C -2.0290 1.6054 -1.5442
C -2.7131 1.9762 -2.8401
O -2.3718 2.0703 -0.4741
C 0.7026 -0.8679 -1.1148
C 1.5375 -1.4896 -0.2078
H 3.0240 -2.1140 3.8246
H 2.5042 -0.4443 3.5081
H 1.2917 -1.7244 3.7580
H 0.4749 0.0732 2.6071
H -0.9991 1.1661 0.9824
H -0.8372 0.3871 -2.6320
H -3.1750 2.9499 -2.7179
H -3.4933 1.2463 -3.0537
H -2.0228 2.0000 -3.6816
H 0.7656 -1.1333 -2.1630
H 2.2512 -2.2344 -0.5280